Bond strengths (computed, gas phase, 298.15 K, some bonds left out, ±1.8 kJ/mol)

CNc1conn1:

bond,radicals formed,bond dissociation enthalpy (kJ/mol)
C-N,[CH3] + [NH]c1conn1,294
C-N,C[NH] + [c]1conn1,454
C-H,[CH2]Nc1conn1 + [H],388
N-H,C[N]c1conn1 + [H],361

N#Cc1ccc2cccc(Cl)c2c1:

bond,radicals formed,bond dissociation enthalpy (kJ/mol)
C-C,[C]#N + Clc1cccc2cc[c]cc12,558
C-Cl,N#Cc1ccc2ccc[c]c2c1 + [Cl],405
C-H,N#Cc1[c]cc2cccc(Cl)c2c1 + [H],481
C-H,N#Cc1c[c]c2cccc(Cl)c2c1 + [H],476
C-H,N#Cc1ccc2[c]ccc(Cl)c2c1 + [H],477
C-H,N#Cc1ccc2c[c]cc(Cl)c2c1 + [H],474
C-H,N#Cc1ccc2cc[c]c(Cl)c2c1 + [H],480
C-H,N#Cc1[c]c2c(Cl)cccc2cc1 + [H],482

O=C(O)C1=CCC1:

bond,radicals formed,bond dissociation enthalpy (kJ/mol)
C-O,O=[C]C1=CCC1 + [OH],454
C-C,O=[C]O + [C]1=CCC1,445
O-H,[O]C(=O)C1=CCC1 + [H],460
C-H,O=C(O)C1=[C]CC1 + [H],472
C-H,O=C(O)C1=C[CH]C1 + [H],369
C-H,O=C(O)C1=CC[CH]1 + [H],388